**Bond dissociation enthalpies (calculated, isolated molecules, 298.15 K, ±0.03 eV)**

**Nc1ccc(C(=C=O)COc2ccccc2)cc1**

{"bond": "C-O", "radicals_formed": "[CH2]C(=C=O)c1ccc(N)cc1 + phenoxy radical ([O]c1ccccc1)", "bond_dissociation_enthalpy_ev": 2.442}
{"bond": "C-C", "radicals_formed": "Nc1ccc([C]=C=O)cc1 + [CH2]Oc1ccccc1", "bond_dissociation_enthalpy_ev": 3.411}
{"bond": "N-H", "radicals_formed": "[NH]c1ccc(C(=C=O)COc2ccccc2)cc1 + hydrogen atom ([H])", "bond_dissociation_enthalpy_ev": 3.837}
{"bond": "C-H", "radicals_formed": "Nc1ccc(C(=C=O)[CH]Oc2ccccc2)cc1 + hydrogen atom ([H])", "bond_dissociation_enthalpy_ev": 3.866}
{"bond": "C-O", "radicals_formed": "Nc1ccc(C(=C=O)C[O])cc1 + phenyl radical ([c]1ccccc1)", "bond_dissociation_enthalpy_ev": 4.453}
{"bond": "C-N", "radicals_formed": "amino radical ([NH2]) + O=C=C(COc1ccccc1)c1cc[c]cc1", "bond_dissociation_enthalpy_ev": 4.516}
{"bond": "C-C", "radicals_formed": "Nc1cc[c]cc1 + O=C=[C]COc1ccccc1", "bond_dissociation_enthalpy_ev": 4.661}
{"bond": "C-H", "radicals_formed": "Nc1ccc(C(=C=O)COc2[c]cccc2)cc1 + hydrogen atom ([H])", "bond_dissociation_enthalpy_ev": 4.810}
{"bond": "C-H", "radicals_formed": "Nc1c[c]c(C(=C=O)COc2ccccc2)cc1 + hydrogen atom ([H])", "bond_dissociation_enthalpy_ev": 4.877}
{"bond": "C-H", "radicals_formed": "Nc1ccc(C(=C=O)COc2c[c]ccc2)cc1 + hydrogen atom ([H])", "bond_dissociation_enthalpy_ev": 4.879}
{"bond": "C-H", "radicals_formed": "Nc1[c]cc(C(=C=O)COc2ccccc2)cc1 + hydrogen atom ([H])", "bond_dissociation_enthalpy_ev": 4.905}
{"bond": "C-H", "radicals_formed": "Nc1ccc(C(=C=O)COc2cc[c]cc2)cc1 + hydrogen atom ([H])", "bond_dissociation_enthalpy_ev": 4.927}

**CC(=O)Nc1cocc1N(C)C**

{"bond": "C-N", "radicals_formed": "C[N]c1cocc1NC(C)=O + methyl radical ([CH3])", "bond_dissociation_enthalpy_ev": 2.808}
{"bond": "C-N", "radicals_formed": "acetyl radical (C[C]=O) + CN(C)c1cocc1[NH]", "bond_dissociation_enthalpy_ev": 3.545}
{"bond": "C-C", "radicals_formed": "methyl radical ([CH3]) + CN(C)c1cocc1N[C]=O", "bond_dissociation_enthalpy_ev": 3.879}
{"bond": "C-H", "radicals_formed": "[CH2]N(C)c1cocc1NC(C)=O + hydrogen atom ([H])", "bond_dissociation_enthalpy_ev": 4.005}
{"bond": "N-H", "radicals_formed": "CC(=O)[N]c1cocc1N(C)C + hydrogen atom ([H])", "bond_dissociation_enthalpy_ev": 4.033}
{"bond": "C-H", "radicals_formed": "[CH2]C(=O)Nc1cocc1N(C)C + hydrogen atom ([H])", "bond_dissociation_enthalpy_ev": 4.237}
{"bond": "C-N", "radicals_formed": "CC(=O)Nc1[c]coc1 + C[N]C", "bond_dissociation_enthalpy_ev": 4.382}
{"bond": "C-N", "radicals_formed": "CC([NH])=O + CN(C)c1[c]coc1", "bond_dissociation_enthalpy_ev": 5.019}
{"bond": "C-H", "radicals_formed": "CC(=O)Nc1co[c]c1N(C)C + hydrogen atom ([H])", "bond_dissociation_enthalpy_ev": 5.167}
{"bond": "C-H", "radicals_formed": "CC(=O)Nc1[c]occ1N(C)C + hydrogen atom ([H])", "bond_dissociation_enthalpy_ev": 5.266}